Bond dissociation enthalpies (calculated, gas phase, 298.15 K, from a machine-learned potential, ±0.5 kcal/mol)

COC1CC(C#N)C(=O)O1:

| bond | radicals formed | bond dissociation enthalpy (kcal/mol) |
| --- | --- | --- |
| C-O | [CH3] + N#CC1CC([O])OC1=O | 87.6 |
| C-H | COC1C[C](C#N)C(=O)O1 + [H] | 88.7 |
| C-O | C[O] + N#CC1C[CH]OC1=O | 93.1 |
| C-H | [CH2]OC1CC(C#N)C(=O)O1 + [H] | 98.7 |
| C-H | CO[C]1CC(C#N)C(=O)O1 + [H] | 99.0 |
| C-H | COC1[CH]C(C#N)C(=O)O1 + [H] | 103.2 |
| C-C | COC1C[CH]C(=O)O1 + [C]#N | 110.6 |

COC1CC(C#N)OC1=O:

| bond | radicals formed | bond dissociation enthalpy (kcal/mol) |
| --- | --- | --- |
| C-O | C[O] + N#CC1C[CH]C(=O)O1 | 79.9 |
| C-H | CO[C]1CC(C#N)OC1=O + [H] | 86.3 |
| C-O | [CH3] + N#CC1CC([O])C(=O)O1 | 86.4 |
| C-H | COC1C[C](C#N)OC1=O + [H] | 89.3 |
| C-H | [CH2]OC1CC(C#N)OC1=O + [H] | 98.0 |
| C-H | COC1[CH]C(C#N)OC1=O + [H] | 102.4 |
| C-C | COC1C[CH]OC1=O + [C]#N | 112.9 |

COC1CC(C(=O)O)C(=O)O1:

| bond | radicals formed | bond dissociation enthalpy (kcal/mol) |
| --- | --- | --- |
| C-C | COC1C[CH]C(=O)O1 + O=[C]O | 86.2 |
| C-O | [CH3] + [O]C1CC(C(=O)O)C(=O)O1 | 86.7 |
| C-H | COC1C[C](C(=O)O)C(=O)O1 + [H] | 90.4 |
| C-O | C[O] + O=C(O)C1C[CH]OC1=O | 93.3 |
| C-H | [CH2]OC1CC(C(=O)O)C(=O)O1 + [H] | 98.7 |
| C-H | CO[C]1CC(C(=O)O)C(=O)O1 + [H] | 99.2 |
| C-H | COC1[CH]C(C(=O)O)C(=O)O1 + [H] | 102.4 |
| C-O | COC1CC([C]=O)C(=O)O1 + [OH] | 111.5 |
| O-H | COC1CC(C([O])=O)C(=O)O1 + [H] | 112.1 |

COC1CC(C(=O)O)OC1=O:

| bond | radicals formed | bond dissociation enthalpy (kcal/mol) |
| --- | --- | --- |
| C-O | C[O] + O=C1[CH]CC(C(=O)O)O1 | 79.3 |
| C-O | [CH3] + [O]C1CC(C(=O)O)OC1=O | 85.9 |
| C-H | CO[C]1CC(C(=O)O)OC1=O + [H] | 86.9 |
| C-C | COC1C[CH]OC1=O + O=[C]O | 87.7 |
| C-H | COC1C[C](C(=O)O)OC1=O + [H] | 89.1 |
| C-H | [CH2]OC1CC(C(=O)O)OC1=O + [H] | 98.1 |
| C-H | COC1[CH]C(C(=O)O)OC1=O + [H] | 101.3 |
| C-O | COC1CC([C]=O)OC1=O + [OH] | 109.2 |
| O-H | COC1CC(C([O])=O)OC1=O + [H] | 111.0 |